Calculated positions (Å) and forces (eV/Å, ±0.009), one bond to hydrogen stretched or pressed. Atoms in the order of the SMILES, hydrogens last

molecule                 bond    relaxed length (Å)  length (Å)  force on H, away from its neighbour (eV/Å)  energy above the relaxed shape (eV)
C[C@@H](CN)Cc1ccc(F)cc1  N4–H20  1.011               0.930       4.634                                       0.172
COCCCc1ccco1             C1–H11  1.094               1.007       3.595                                       0.144

C[C@@H](CN)Cc1ccc(F)cc1

{"atoms": ["C", "C", "C", "N", "C", "C", "C", "C", "C", "F", "C", "C", "H", "H", "H", "H", "H", "H", "H", "H", "H", "H", "H", "H", "H", "H"],
 "positions": [[-1.95, 1.373, -0.265], [-1.116, 0.595, -1.275], [0.158, 1.369, -1.594], [0.964, 0.68, -2.603], [-0.835, -0.845, -0.812], [-0.003, -0.944, 0.437], [-0.592, -0.973, 1.702], [0.178, -1.042, 2.859], [1.552, -1.085, 2.731], [2.307, -1.153, 3.844], [2.179, -1.067, 1.5], [1.39, -0.997, 0.356], [-2.878, 0.847, -0.036], [-2.209, 2.359, -0.65], [-1.403, 1.509, 0.667], [-1.693, 0.514, -2.204], [-0.125, 2.386, -1.889], [0.758, 1.455, -0.686], [0.457, 0.637, -3.479], [1.742, 1.16, -2.775], [-0.328, -1.375, -1.618], [-1.795, -1.34, -0.647], [-1.67, -0.947, 1.788], [-0.272, -1.067, 3.841], [3.257, -1.112, 1.445], [1.857, -0.978, -0.62]],
 "forces": [[-0.01, -0.028, -0.031], [-0.005, 0.038, 0.009], [-0.061, -0.111, -0.01], [-3.832, -2.17, 0.751], [-0.02, -0.011, -0.023], [-0.013, -0.004, 0.041], [0.034, -0.006, -0.009], [-0.025, 0.006, -0.01], [0.027, -0.005, 0.043], [-0.017, -0.001, -0.017], [0.019, 0.004, -0.036], [0.01, 0.005, -0.001], [0.0, 0.005, 0.002], [0.0, 0.012, -0.006], [0.012, 0.004, 0.026], [0.009, -0.002, 0.012], [0.005, 0.005, -0.01], [0.017, 0.0, 0.005], [-0.069, -0.07, 0.038], [3.936, 2.318, -0.791], [-0.007, 0.007, 0.008], [0.017, 0.007, 0.003], [-0.01, 0.0, -0.003], [-0.001, -0.002, 0.0], [-0.018, 0.002, 0.008], [0.001, -0.001, 0.001]]}

COCCCc1ccco1

{"atoms": ["C", "O", "C", "C", "C", "C", "C", "C", "C", "O", "H", "H", "H", "H", "H", "H", "H", "H", "H", "H", "H", "H"],
 "positions": [[2.535, -0.225, 1.666], [1.654, -1.026, 0.914], [0.318, -0.865, 1.344], [-0.582, -1.667, 0.433], [-0.487, -1.217, -1.028], [-0.841, 0.212, -1.209], [-0.135, 1.311, -1.578], [-1.041, 2.42, -1.516], [-2.226, 1.91, -1.11], [-2.128, 0.566, -0.915], [2.309, 0.751, 1.565], [2.497, -0.485, 2.728], [3.539, -0.402, 1.29], [0.215, -1.205, 2.382], [0.046, 0.198, 1.31], [-1.61, -1.565, 0.784], [-0.313, -2.722, 0.501], [-1.142, -1.837, -1.641], [0.532, -1.356, -1.385], [0.904, 1.324, -1.856], [-0.836, 3.451, -1.744], [-3.192, 2.342, -0.924]],
 "forces": [[0.844, -3.236, 0.401], [-0.074, -0.116, -0.062], [0.025, 0.006, -0.006], [-0.011, 0.017, -0.001], [0.029, 0.012, 0.017], [-0.01, -0.011, 0.004], [0.003, 0.004, -0.01], [0.023, 0.005, -0.001], [-0.038, -0.019, 0.009], [0.023, 0.018, -0.004], [-0.822, 3.48, -0.372], [0.038, -0.073, 0.007], [0.005, -0.068, 0.029], [0.001, 0.001, -0.005], [-0.017, -0.005, 0.003], [0.007, -0.005, -0.007], [0.0, 0.0, 0.003], [-0.011, -0.011, -0.01], [-0.014, 0.0, 0.004], [0.0, -0.004, 0.001], [-0.001, 0.003, -0.001], [0.001, 0.002, -0.001]]}